**Conformers (calculated, gas phase, atoms numbered as in the SMILES, hydrogens last, ±0.004 eV)**

C=C[C@H](O)/C=C\c1ccc(Cl)cc1:

conformer: shape | energy above the lowest (eV)
1: C1-C2-C3-O4 139°; C2-C3-O4-H18 174°; C2-C3-C5-C6 -107°; C5-C6-C7-C8 -145° | 0.000
2: C1-C2-C3-O4 -113°; C2-C3-O4-H18 53°; C2-C3-C5-C6 -108°; C5-C6-C7-C8 -140° | 0.009
3: C1-C2-C3-O4 -3°; C2-C3-O4-H18 -70°; C2-C3-C5-C6 -145°; C5-C6-C7-C8 -36° | 0.014
4: C1-C2-C3-O4 10°; C2-C3-O4-H18 51°; C2-C3-C5-C6 -138°; C5-C6-C7-C8 143° | 0.024
5: C1-C2-C3-O4 -119°; C2-C3-O4-H18 -174°; C2-C3-C5-C6 -114°; C5-C6-C7-C8 -140° | 0.026

CP(C)COCOCCCl:

1: C1-P2-C4-O5 51°; P2-C4-O5-C6 -172°; C4-O5-C6-O7 66°; O5-C6-O7-C8 66°; C6-O7-C8-C9 -165° | 0.000
2: C1-P2-C4-O5 -51°; P2-C4-O5-C6 180°; C4-O5-C6-O7 -66°; O5-C6-O7-C8 -68°; C6-O7-C8-C9 -116° | 0.056
3: C1-P2-C4-O5 -51°; P2-C4-O5-C6 -177°; C4-O5-C6-O7 66°; O5-C6-O7-C8 68°; C6-O7-C8-C9 92° | 0.057
4: C1-P2-C4-O5 173°; P2-C4-O5-C6 -178°; C4-O5-C6-O7 66°; O5-C6-O7-C8 66°; C6-O7-C8-C9 -167° | 0.057
5: C1-P2-C4-O5 76°; P2-C4-O5-C6 83°; C4-O5-C6-O7 70°; O5-C6-O7-C8 65°; C6-O7-C8-C9 176° | 0.074